**Conformers of C[C@@H](c1ccccc1)[C@H]1CC[C@@H]2CC[C@@H]2[C@H]1N(C)C, calculated (isolated molecules, atoms numbered as in the SMILES, hydrogens last, ±0.4 kJ/mol)**

conformer: shape, energy above the lowest (kJ/mol)
- 1: C1-C2-C3-C4 61°; C1-C2-C9-C10 51°; C15-C16-N17-C18 47°, 0.0
- 2: C1-C2-C3-C4 59°; C1-C2-C9-C10 47°; C15-C16-N17-C18 -44°, 4.0
- 3: C1-C2-C3-C4 -156°; C1-C2-C9-C10 -66°; C15-C16-N17-C18 -50°, 10.0
- 4: C1-C2-C3-C4 32°; C1-C2-C9-C10 -46°; C15-C16-N17-C18 48°, 10.5
- 5: C1-C2-C3-C4 -147°; C1-C2-C9-C10 177°; C15-C16-N17-C18 53°, 10.7